Relaxed molecules, computed positions (Å). Atoms in no particular order

H1: at (-1.764, -0.575, -0.526)
F2: at (0.177, -0.492, 2.089)
H3: at (0.718, 2.214, -0.099)
H4: at (-1.428, 0.832, 0.475)
O5: at (0.601, -0.962, -2.874)
H6: at (1.702, 0.963, 0.663)
F7: at (-1.856, -1.194, 1.957)
C8: at (1.224, 1.263, -0.267)
F9: at (-0.295, -2.198, 0.862)
C10: at (0.230, 0.227, -0.730)
H11: at (1.999, 1.422, -1.012)
C12: at (0.427, -0.412, -1.863)
C13: at (-0.999, -0.087, 0.075)
C14: at (-0.736, -0.999, 1.250)

Bonds of each atom but hydrogen, with their lengths:
F2: C14 1.340
O5: C12 1.164
F7: C14 1.339
C8: H3 1.090, H6 1.088, C10 1.509, H11 1.087
F9: C14 1.335
C10: C8 1.509, C12 1.316, C13 1.502
C12: O5 1.164, C10 1.316
C13: H1 1.088, H4 1.090, C10 1.502, C14 1.510
C14: F2 1.340, F7 1.339, F9 1.335, C13 1.510

Double bonds: O5=C12, C10=C12

SMILES: CC(=C=O)CC(F)(F)F

Atoms in the order of the SMILES: C8, C10, C12, O5, C13, C14, F2, F7, F9

---

C1: at (-0.271, 0.475, -0.045)
C2: at (1.164, 0.109, 0.243)
Cl3: at (-2.782, -0.347, -0.703)
C4: at (-1.146, -0.743, -0.141)
F5: at (1.858, 1.245, 0.504)
H6: at (-0.660, 1.107, 0.753)
H7: at (1.288, -0.576, 1.079)
F8: at (1.716, -0.459, -0.855)
H9: at (-0.326, 1.043, -0.972)
O10: at (-0.842, -1.854, 0.137)

Bonds of each atom but hydrogen, with their lengths:
C1: C2 1.509, C4 1.503, H6 1.090, H9 1.089
C2: C1 1.509, F5 1.357, H7 1.088, F8 1.354
Cl3: C4 1.775
C4: C1 1.503, Cl3 1.775, O10 1.185
F5: C2 1.357
F8: C2 1.354
O10: C4 1.185

Double bond: C4=O10

SMILES: O=C(Cl)CC(F)F

Atoms in the order of the SMILES: O10, C4, Cl3, C1, C2, F5, F8

---

H1: at (-3.473, 1.000, -1.426)
C2: at (-0.819, -0.490, 0.621)
H3: at (-3.029, 1.197, 0.288)
H4: at (2.486, 1.995, -0.496)
O5: at (-3.055, -1.570, -0.138)
H6: at (-1.864, 1.658, -1.021)
H7: at (3.168, 1.148, -1.910)
H8: at (0.027, -2.448, 0.139)
C9: at (0.545, 0.217, 0.436)
S10: at (-2.011, -0.693, -0.725)
C11: at (-0.076, -1.786, 0.999)
H12: at (1.339, -0.669, 2.272)
H13: at (0.628, 1.237, 0.812)
C14: at (-2.655, 0.979, -0.711)
H15: at (-0.473, -2.347, 1.838)
C16: at (1.198, -0.940, 1.229)
H17: at (3.275, 0.391, -0.301)
C18: at (2.673, 1.023, -0.950)
H19: at (-1.372, -0.071, 1.463)
O20: at (0.264, 1.265, -1.973)
H21: at (2.132, -1.340, 0.837)
S22: at (1.091, 0.243, -1.283)

Bonds of each atom but hydrogen, with their lengths:
C2: C9 1.547, S10 1.809, C11 1.541, H19 1.091
O5: S10 1.484
C9: C2 1.547, H13 1.090, C16 1.547, S22 1.804
S10: C2 1.809, O5 1.484, C14 1.792
C11: C2 1.541, H8 1.090, H15 1.085, C16 1.547
C14: H1 1.087, H3 1.089, H6 1.088, S10 1.792
C16: C9 1.547, C11 1.547, H12 1.087, H21 1.089
C18: H4 1.089, H7 1.087, H17 1.088, S22 1.795
O20: S22 1.485
S22: C9 1.804, C18 1.795, O20 1.485

Double bonds: O5=S10, O20=S22

SMILES: C[S@](=O)[C@H]1CC[C@H]1[S@](C)=O

Atoms in the order of the SMILES: C14, S10, O5, C2, C11, C16, C9, S22, C18, O20